# Geometry and vibrations, calculated (gas phase, Å, at the energy minimum)

## CC(C)(C)C(C)(C)CC(N)=O, C9H19NO

30
CC(C)(C)C(C)(C)CC(N)=O C9H19NO
H -1.11 -0.40 1.48
H 1.97 1.76 -1.25
H 0.28 0.79 -2.42
H -2.28 -2.28 1.38
H -0.72 -1.73 -1.62
C -2.56 -0.81 -0.04
H -1.44 0.59 -2.08
H 3.11 1.16 -0.05
H 2.40 -0.03 1.94
H -3.58 -2.54 0.27
H 0.28 2.58 0.50
H -0.56 1.94 -1.38
H 0.16 -2.14 -0.15
O -3.24 -0.44 -0.99
H 0.07 1.62 1.96
H 2.48 0.07 -1.27
C 0.74 1.82 1.13
C 1.08 0.55 0.34
C 1.62 -0.48 1.33
H 1.65 2.25 1.54
H -1.75 1.01 0.64
C 2.22 0.90 -0.62
C 0.09 -1.42 -0.96
C -1.39 -0.01 0.50
H 1.01 -1.47 -1.53
H 0.85 -0.85 2.01
C -0.16 0.00 -0.44
N -2.81 -1.98 0.60
H 2.06 -1.34 0.82
C -0.49 0.89 -1.65

Frequencies (harmonic, cm-1): 41, 76, 84, 124, 159, 230, 242, 262, 267, 282, 298, 312, 330, 366, 375, 385, 389, 426, 466, 475, 486, 556, 597, 661, 758, 814, 884, 914, 928, 946, 950, 957, 964, 987, 1021, 1049, 1053, 1083, 1161, 1183, 1218, 1247, 1270, 1277, 1298, 1321, 1391, 1400, 1406, 1410, 1419, 1437, 1483, 1488, 1488, 1496, 1497, 1506, 1514, 1518, 1520, 1528, 1530, 1626, 1757, 3031, 3033, 3036, 3039, 3044, 3054, 3098, 3102, 3108, 3108, 3112, 3114, 3117, 3119, 3121, 3125, 3137, 3612, 3757
Zero-point energy: 714 kJ/mol
Entropy at 298.15 K (vibrations below 60 cm^-1 counted as 60): 470.7 J/(mol K)
Rotational constants (GHz): 1.822, 0.706, 0.665

## NC[C@@H]([SiH3])CBr, C3H10BrNSi

16
NC[C@@H]([SiH3])CBr C3H10BrNSi
H 0.48 0.51 -2.36
H -0.94 -0.06 1.87
H -1.19 -1.22 -2.04
Si 0.17 -0.76 -1.68
N -1.40 1.14 0.14
H -2.38 1.33 0.30
C 1.47 0.32 0.51
C -1.02 -0.12 0.78
H 1.31 1.32 0.13
H 0.54 -1.60 0.61
H -0.90 1.91 0.56
H 1.15 -1.77 -2.14
H 2.41 -0.06 0.13
H -1.79 -0.86 0.55
C 0.31 -0.61 0.20
Br 1.78 0.55 2.44

Frequencies (harmonic, cm-1): 54, 109, 151, 162, 211, 232, 256, 346, 514, 599, 617, 672, 747, 847, 859, 922, 942, 954, 976, 997, 1052, 1114, 1138, 1179, 1238, 1274, 1336, 1365, 1417, 1488, 1515, 1666, 2233, 2258, 2267, 3016, 3047, 3086, 3094, 3156, 3509, 3592
Zero-point energy: 336 kJ/mol
Entropy at 298.15 K (vibrations below 60 cm^-1 counted as 60): 392.6 J/(mol K)
Rotational constants (GHz): 3.258, 0.844, 0.726

## N#C[C@@]1(N[C@@H]2CCC[C@@H]3CCN[C@@H]32)CCC[C@@H]1C(=O)CCl, C16H24ClN3O

45
N#C[C@@]1(N[C@@H]2CCC[C@@H]3CCN[C@@H]32)CCC[C@@H]1C(=O)CCl C16H24ClN3O
C -2.40 -2.41 -1.06
H 3.69 3.17 -0.94
C -1.88 -0.98 -1.19
H -2.54 -0.30 -0.64
C 1.36 0.87 -0.52
C -1.18 -2.73 2.58
H -0.21 -2.96 3.02
H 0.97 1.88 1.32
C 1.75 1.21 0.94
H -3.14 -2.17 0.93
H 1.82 0.33 1.57
C -0.47 -0.87 -0.63
H -0.44 -3.54 0.69
O -0.04 3.57 -0.68
C -1.07 -2.73 1.06
H -1.16 -0.94 3.84
Cl 1.15 3.74 -4.06
C -2.44 -2.82 0.40
H 0.19 -1.50 -1.23
C -0.03 2.97 -2.97
H -0.18 1.95 -3.31
H 0.67 -1.50 1.08
C 2.24 -0.22 -0.98
H -0.63 1.11 -0.23
H 2.22 1.88 -2.26
H -0.95 3.54 -3.00
H -1.76 -3.09 -1.62
C 3.05 1.98 0.79
H -1.86 -0.66 -2.23
C 1.79 2.16 -1.31
H -2.66 -1.19 2.96
N -1.07 -0.48 1.76
N -0.03 0.52 -0.80
N 2.97 -1.06 -1.31
C 0.53 2.97 -1.56
H -1.90 -3.46 2.95
C 2.78 2.91 -0.40
H -0.45 0.24 2.09
H -2.82 -3.84 0.51
H 3.33 2.52 1.69
H 3.86 1.28 0.56
C -0.39 -1.38 0.82
H -3.40 -2.48 -1.51
C -1.58 -1.29 2.89
H 2.32 3.83 -0.04

Frequencies (harmonic, cm-1): 22, 30, 40, 56, 72, 80, 108, 123, 131, 141, 151, 177, 198, 207, 247, 267, 283, 311, 313, 350, 374, 388, 417, 464, 479, 535, 551, 573, 590, 596, 629, 649, 672, 685, 738, 775, 809, 814, 833, 842, 860, 874, 888, 897, 909, 921, 930, 933, 954, 956, 991, 999, 1005, 1034, 1046, 1057, 1068, 1072, 1083, 1100, 1110, 1119, 1132, 1143, 1171, 1178, 1191, 1205, 1218, 1221, 1234, 1242, 1256, 1268, 1276, 1283, 1295, 1311, 1322, 1331, 1340, 1346, 1349, 1349, 1359, 1365, 1367, 1385, 1393, 1398, 1411, 1417, 1442, 1474, 1486, 1488, 1494, 1495, 1498, 1503, 1510, 1515, 1536, 1769, 2284, 2961, 3019, 3030, 3031, 3038, 3040, 3044, 3047, 3058, 3060, 3072, 3077, 3080, 3083, 3090, 3098, 3102, 3106, 3114, 3118, 3132, 3181, 3491, 3572
Zero-point energy: 1025 kJ/mol
Entropy at 298.15 K (vibrations below 60 cm^-1 counted as 60): 612.5 J/(mol K)
Rotational constants (GHz): 0.488, 0.174, 0.156